Enthalpies of homolysis (calculated, gas phase, 298.15 K, some bonds left out, ±2 kJ/mol):

N#CCC(=O)OC(=O)CB(O)O

bond: radicals formed; enthalpy of homolysis (kJ/mol)
B-O: N#CCC(=O)OC(=O)C[B]O + [OH]; 629.7
O-H: N#CCC(=O)OC(=O)CB([O])O + [H]; 491.1
C-C: [C]#N + [CH2]C(=O)OC(=O)CB(O)O; 462.3
C-B: [CH2]C(=O)OC(=O)CC#N + O[B]O; 428.7
C-H: N#CCC(=O)OC(=O)[CH]B(O)O + [H]; 390.5
C-O: N#CCC([O])=O + O=[C]CB(O)O; 382.2
C-C: N#CCC(=O)O[C]=O + [CH2]B(O)O; 379.7
C-O: N#CC[C]=O + [O]C(=O)CB(O)O; 375.2
C-H: N#C[CH]C(=O)OC(=O)CB(O)O + [H]; 375.1
C-C: [CH2]C#N + O=[C]OC(=O)CB(O)O; 325.2

N#CCC(=O)OC(=O)CCN

C-C: [C]#N + [CH2]C(=O)OC(=O)CCN; 476.8
N-H: N#CCC(=O)OC(=O)CC[NH] + [H]; 423.9
C-C: N#CCC(=O)O[C]=O + [CH2]CN; 395.3
C-H: N#CCC(=O)OC(=O)[CH]CN + [H]; 393.3
C-O: N#CCC([O])=O + NCC[C]=O; 389.3
C-H: N#CCC(=O)OC(=O)C[CH]N + [H]; 388.0
C-H: N#C[CH]C(=O)OC(=O)CCN + [H]; 387.5
C-O: N#CC[C]=O + NCCC([O])=O; 383.3
C-N: [CH2]CC(=O)OC(=O)CC#N + [NH2]; 363.7
C-C: [CH2]C(=O)OC(=O)CC#N + [CH2]N; 336.2
C-C: [CH2]C#N + NCCC(=O)O[C]=O; 332.0

N#CCC(=O)OC(=O)CO

C-C: [C]#N + [CH2]C(=O)OC(=O)CO; 462.2
O-H: N#CCC(=O)OC(=O)C[O] + [H]; 447.3
C-O: N#CC[C]=O + [O]C(=O)CO; 382.3
C-O: N#CCC([O])=O + O=[C]CO; 381.6
C-H: N#C[CH]C(=O)OC(=O)CO + [H]; 381.5
C-O: [CH2]C(=O)OC(=O)CC#N + [OH]; 369.0
C-C: N#CCC(=O)O[C]=O + [CH2]O; 365.0
C-H: N#CCC(=O)OC(=O)[CH]O + [H]; 346.8
C-C: [CH2]C#N + O=[C]OC(=O)CO; 327.3

N#CCC(=O)OC(=O)Cc1cccs1

C-H: N#CCC(=O)OC(=O)Cc1cc[c]s1 + [H]; 493.4
C-H: N#CCC(=O)OC(=O)Cc1[c]ccs1 + [H]; 487.3
C-H: N#CCC(=O)OC(=O)Cc1c[c]cs1 + [H]; 485.9
C-C: [C]#N + [CH2]C(=O)OC(=O)Cc1cccs1; 472.6
C-C: [CH2]C(=O)OC(=O)CC#N + [c]1cccs1; 434.1
C-O: N#CCC([O])=O + O=[C]Cc1cccs1; 390.0
C-H: N#C[CH]C(=O)OC(=O)Cc1cccs1 + [H]; 384.8
C-O: N#CC[C]=O + [O]C(=O)Cc1cccs1; 384.4
C-C: [CH2]C#N + O=[C]OC(=O)Cc1cccs1; 338.9
C-H: N#CCC(=O)OC(=O)[CH]c1cccs1 + [H]; 336.7
C-C: N#CCC(=O)O[C]=O + [CH2]c1cccs1; 323.7

N#CCCC(=O)OC(=O)CC1CO1

C-C: [C]#N + [CH2]CC(=O)OC(=O)CC1CO1; 505.6
C-H: N#CCCC(=O)OC(=O)CC1[CH]O1 + [H]; 438.6
C-H: N#CCCC(=O)OC(=O)C[C]1CO1 + [H]; 430.4
C-H: N#CC[CH]C(=O)OC(=O)CC1CO1 + [H]; 403.0
C-H: N#C[CH]CC(=O)OC(=O)CC1CO1 + [H]; 395.5
C-O: N#CCCC([O])=O + O=[C]CC1CO1; 386.1
C-H: N#CCCC(=O)OC(=O)[CH]C1CO1 + [H]; 384.6
C-C: [CH2]C(=O)OC(=O)CCC#N + [CH]1CO1; 383.9
C-O: N#CCC[C]=O + [O]C(=O)CC1CO1; 383.4
C-C: [CH2]CC#N + O=[C]OC(=O)CC1CO1; 381.4
C-C: N#CCCC(=O)O[C]=O + [CH2]C1CO1; 369.5
C-C: [CH2]C#N + [CH2]C(=O)OC(=O)CC1CO1; 329.0

N#Cc1ccc(CC(=O)OC(=O)CC2CC2)cc1

C-C: [C]#N + O=C(Cc1cc[c]cc1)OC(=O)CC1CC1; 558.1
C-H: N#Cc1[c]cc(CC(=O)OC(=O)CC2CC2)cc1 + [H]; 479.6
C-H: N#Cc1c[c]c(CC(=O)OC(=O)CC2CC2)cc1 + [H]; 474.9
C-H: N#Cc1ccc(CC(=O)OC(=O)CC2[CH]C2)cc1 + [H]; 456.4
C-H: N#Cc1ccc(CC(=O)OC(=O)C[C]2CC2)cc1 + [H]; 449.8
C-C: N#Cc1cc[c]cc1 + [CH2]C(=O)OC(=O)CC1CC1; 416.4
C-C: [CH2]C(=O)OC(=O)Cc1ccc(C#N)cc1 + [CH]1CC1; 400.9
C-O: N#Cc1ccc(CC([O])=O)cc1 + O=[C]CC1CC1; 384.9
C-O: N#Cc1ccc(C[C]=O)cc1 + [O]C(=O)CC1CC1; 382.4
C-C: N#Cc1ccc(CC(=O)O[C]=O)cc1 + [CH2]C1CC1; 375.0
C-H: N#Cc1ccc(CC(=O)OC(=O)[CH]C2CC2)cc1 + [H]; 373.6
C-H: N#Cc1ccc([CH]C(=O)OC(=O)CC2CC2)cc1 + [H]; 370.3
C-C: [CH2]c1ccc(C#N)cc1 + O=[C]OC(=O)CC1CC1; 323.2

NC(=O)CC(=O)OC(=O)CC(F)(F)F

C-F: NC(=O)CC(=O)OC(=O)C[C](F)F + [F]; 531.1
N-H: [NH]C(=O)CC(=O)OC(=O)CC(F)(F)F + [H]; 476.9
C-N: [NH2] + O=[C]CC(=O)OC(=O)CC(F)(F)F; 422.9
C-H: NC(=O)CC(=O)OC(=O)[CH]C(F)(F)F + [H]; 422.9
C-H: NC(=O)[CH]C(=O)OC(=O)CC(F)(F)F + [H]; 395.0
C-C: [CH2]C(=O)OC(=O)CC(N)=O + F[C](F)F; 390.4
C-O: NC(=O)C[C]=O + [O]C(=O)CC(F)(F)F; 384.9
C-O: NC(=O)CC([O])=O + O=[C]CC(F)(F)F; 381.3
C-C: NC(=O)CC(=O)O[C]=O + [CH2]C(F)(F)F; 374.4
C-C: [CH2]C(N)=O + O=[C]OC(=O)CC(F)(F)F; 367.4
C-C: N[C]=O + [CH2]C(=O)OC(=O)CC(F)(F)F; 351.5

NCC(=O)OC(=O)COc1ccccc1

C-H: NCC(=O)OC(=O)COc1cc[c]cc1 + [H]; 476.5
C-H: NCC(=O)OC(=O)COc1c[c]ccc1 + [H]; 472.3
C-H: NCC(=O)OC(=O)COc1[c]cccc1 + [H]; 471.8
C-O: NCC(=O)OC(=O)C[O] + [c]1ccccc1; 427.9
N-H: [NH]CC(=O)OC(=O)COc1ccccc1 + [H]; 424.0
C-O: NC[C]=O + [O]C(=O)COc1ccccc1; 387.3
C-H: NCC(=O)OC(=O)[CH]Oc1ccccc1 + [H]; 368.2
C-C: NCC(=O)O[C]=O + [CH2]Oc1ccccc1; 361.6
C-C: [CH2]N + O=[C]OC(=O)COc1ccccc1; 360.2
C-N: [NH2] + [CH2]C(=O)OC(=O)COc1ccccc1; 346.9
C-H: N[CH]C(=O)OC(=O)COc1ccccc1 + [H]; 334.2
C-O: [CH2]C(=O)OC(=O)CN + [O]c1ccccc1; 257.9